## Conformers, computed (isolated molecules, atoms numbered as in the SMILES, hydrogens last, machine-learned potential, ±0.004 eV)

### O=C(CC(F)(F)F)O/N=C\B(O)O

conformer: shape | relative energy (eV)
1: O1-C2-C3-C4 124°; C2-C3-C4-F5 -49°; O1-C2-O8-N9 1°; C2-O8-N9-C10 -178°; N9-C10-B11-O12 7° | 0.000
2: O1-C2-C3-C4 89°; C2-C3-C4-F5 179°; O1-C2-O8-N9 177°; C2-O8-N9-C10 177°; N9-C10-B11-O12 179° | 0.006
3: O1-C2-C3-C4 100°; C2-C3-C4-F5 66°; O1-C2-O8-N9 -3°; C2-O8-N9-C10 -180°; N9-C10-B11-O12 -17° | 0.311

18
O=C(CC(F)(F)F)O/N=C\B(O)O conformer 1, 0.000 eV
O -2.377 1.555 -0.339
C -1.676 0.597 -0.263
C -2.074 -0.788 -0.730
C -1.127 -1.410 -1.726
F -0.839 -0.575 -2.725
F -1.669 -2.508 -2.256
F 0.037 -1.781 -1.169
O -0.426 0.557 0.280
N -0.028 1.834 0.801
C 1.165 1.768 1.254
B 2.205 0.572 1.306
O 2.043 -0.634 0.723
O 3.336 0.854 1.998
H -3.046 -0.701 -1.204
H -2.148 -1.460 0.123
H 1.467 2.727 1.664
H 1.209 -0.723 0.256
H 3.948 0.114 2.006

18
O=C(CC(F)(F)F)O/N=C\B(O)O conformer 2, 0.006 eV
O -0.332 1.883 1.825
C 0.093 0.880 1.336
C 0.633 -0.285 2.131
C -0.458 -1.268 2.487
F 0.057 -2.300 3.161
F -1.071 -1.757 1.406
F -1.394 -0.711 3.256
O 0.078 0.790 -0.029
N 0.659 -0.396 -0.570
C 0.531 -0.411 -1.841
B -0.149 0.640 -2.818
O -0.079 0.301 -4.129
O -0.751 1.783 -2.431
H 1.404 -0.823 1.591
H 1.020 0.119 3.062
H 0.978 -1.305 -2.264
H -0.495 0.955 -4.695
H -0.725 1.905 -1.477

18
O=C(CC(F)(F)F)O/N=C\B(O)O conformer 3, 0.311 eV
O 2.100 1.705 -0.924
C 1.507 0.702 -0.672
C 2.134 -0.670 -0.548
C 2.363 -1.076 0.888
F 1.221 -1.234 1.561
F 3.018 -2.242 0.937
F 3.095 -0.176 1.547
O 0.169 0.582 -0.460
N -0.503 1.829 -0.508
C -1.753 1.660 -0.296
B -2.601 0.358 -0.005
O -2.114 -0.881 -0.261
O -3.842 0.631 0.484
H 1.495 -1.423 -1.004
H 3.101 -0.645 -1.041
H -2.278 2.609 -0.309
H -2.717 -1.598 -0.059
H -4.395 -0.129 0.670

### C[C@@H]1CCC[C@@H]2CC[C@@H]3CC[C@]3(OC(F)(F)F)N[C@@H]2CC1

1: C11-C12-O13-C14 -48°; C12-O13-C14-F15 -37° | 0.000
2: C11-C12-O13-C14 86°; C12-O13-C14-F15 -176° | 0.033
3: C11-C12-O13-C14 -55°; C12-O13-C14-F15 -153° | 0.097
4: C11-C12-O13-C14 -55°; C12-O13-C14-F15 -152° | 0.099

### C[C@@H]1CCC[C@@H]2CC[C@H]3CC[C@@]3(OC(F)(F)F)N[C@@H]2CC1

1: C11-C12-O13-C14 82°; C12-O13-C14-F15 -31° | 0.000
2: C11-C12-O13-C14 76°; C12-O13-C14-F15 85° | 0.065
3: C11-C12-O13-C14 56°; C12-O13-C14-F15 33° | 0.069
4: C11-C12-O13-C14 -52°; C12-O13-C14-F15 61° | 0.132
5: C11-C12-O13-C14 -153°; C12-O13-C14-F15 -166° | 0.144

### C[C@@H]1CCC[C@@H]2CC[C@H]3CC[C@]3(OC(F)(F)F)N[C@@H]2CC1

1: C11-C12-O13-C14 -57°; C12-O13-C14-F15 -33° | 0.000
2: C11-C12-O13-C14 -57°; C12-O13-C14-F15 -33° | 0.088
3: C11-C12-O13-C14 -56°; C12-O13-C14-F15 -152° | 0.116
4: C11-C12-O13-C14 -58°; C12-O13-C14-F15 -34° | 0.146

### OB(O)c1cccc([SiH3])c1

1: H11-O1-B2-O3 0°; O1-B2-O3-H12 179°; O1-B2-C4-C5 -2° | 0.000
2: H11-O1-B2-O3 179°; O1-B2-O3-H12 0°; O1-B2-C4-C5 -2° | 0.004

19
OB(O)c1cccc([SiH3])c1 conformer 1, 0.000 eV
O -1.501 -3.259 -0.003
B -0.384 -2.510 -0.207
O 0.760 -3.161 -0.575
C -0.488 -0.961 -0.004
C -1.719 -0.389 0.343
C -1.844 0.982 0.525
C -0.736 1.808 0.366
C 0.513 1.278 0.025
Si 2.012 2.369 -0.155
C 0.607 -0.107 -0.157
H -1.336 -4.191 -0.154
H 1.507 -2.582 -0.714
H -2.579 -1.031 0.465
H -2.801 1.409 0.787
H -0.848 2.876 0.505
H 2.829 2.359 1.075
H 1.583 3.754 -0.427
H 2.851 1.876 -1.266
H 1.574 -0.520 -0.430

19
OB(O)c1cccc([SiH3])c1 conformer 2, 0.004 eV
O -2.970 -1.796 1.090
B -1.637 -1.746 0.793
O -0.911 -2.885 0.957
C -0.899 -0.464 0.283
C -1.568 0.741 0.039
C -0.888 1.862 -0.419
C 0.484 1.796 -0.636
C 1.193 0.613 -0.400
Si 3.038 0.539 -0.656
C 0.481 -0.502 0.055
H -3.427 -0.964 0.970
H -1.456 -3.609 1.273
H -2.637 0.819 0.199
H -1.422 2.783 -0.607
H 1.006 2.673 -0.997
H 3.755 0.624 0.632
H 3.446 1.679 -1.501
H 3.414 -0.728 -1.313
H 1.000 -1.436 0.238

### N#Cc1ccc(Cc2ccccc2)nc1

1: C5-C6-C7-C8 -82°; C6-C7-C8-C9 -71° | 0.000
2: C5-C6-C7-C8 -93°; C6-C7-C8-C9 105° | 0.001
3: C5-C6-C7-C8 66°; C6-C7-C8-C9 65° | 0.003